**Computed conformers (gas phase, atoms numbered as in the SMILES, hydrogens last, ±0.004 eV)**

**CC(=O)N[C@H]1CC[C@](O)(C(=O)N[C@H]2CCSC[C@@H](Br)C2)SC1**

conformer: shape, relative energy (eV)
1: C1-C2-N4-C5 -175°; C2-N4-C5-C6 83°; C7-C8-O9-H32 -127°; C7-C8-C10-O11 116°; C8-C10-N12-C13 -178°; N4 on C5 equatorial; O9 on C8 axial; C10 on C8 equatorial; hydrogen bond O9-H···O11 1.93 Å, 0.000
2: C1-C2-N4-C5 174°; C2-N4-C5-C6 163°; C7-C8-O9-H32 -113°; C7-C8-C10-O11 106°; C8-C10-N12-C13 180°; hydrogen bond N4-H···O9 2.07 Å; hydrogen bond O9-H···O11 1.89 Å, 0.035
3: C1-C2-N4-C5 -177°; C2-N4-C5-C6 91°; C7-C8-O9-H32 -127°; C7-C8-C10-O11 116°; C8-C10-N12-C13 -179°; N4 on C5 equatorial; O9 on C8 axial; C10 on C8 equatorial; hydrogen bond O9-H···O11 1.93 Å, 0.106
4: C1-C2-N4-C5 176°; C2-N4-C5-C6 162°; C7-C8-O9-H32 -110°; C7-C8-C10-O11 102°; C8-C10-N12-C13 178°; hydrogen bond N4-H···O9 2.07 Å; hydrogen bond O9-H···O11 1.90 Å, 0.134
5: C1-C2-N4-C5 -11°; C2-N4-C5-C6 153°; C7-C8-O9-H32 -126°; C7-C8-C10-O11 115°; C8-C10-N12-C13 -178°; N4 on C5 equatorial; O9 on C8 axial; C10 on C8 equatorial; hydrogen bond O9-H···O11 1.93 Å, 0.166

**CC(=O)N[C@H]1CC[C@](O)(C(=O)N[C@@H]2CCSC[C@H](Br)C2)SC1**

1: C1-C2-N4-C5 175°; C2-N4-C5-C6 162°; C7-C8-O9-H32 -113°; C7-C8-C10-O11 106°; C8-C10-N12-C13 -179°; hydrogen bond N4-H···O9 2.07 Å; hydrogen bond O9-H···O11 1.89 Å, 0.000
2: C1-C2-N4-C5 174°; C2-N4-C5-C6 163°; C7-C8-O9-H32 -111°; C7-C8-C10-O11 104°; C8-C10-N12-C13 179°; hydrogen bond N4-H···O9 2.08 Å; hydrogen bond O9-H···O11 1.90 Å, 0.071
3: C1-C2-N4-C5 174°; C2-N4-C5-C6 164°; C7-C8-O9-H32 -110°; C7-C8-C10-O11 103°; C8-C10-N12-C13 178°; hydrogen bond N4-H···O9 2.06 Å; hydrogen bond O9-H···O11 1.89 Å, 0.074
4: C1-C2-N4-C5 173°; C2-N4-C5-C6 162°; C7-C8-O9-H32 -112°; C7-C8-C10-O11 105°; C8-C10-N12-C13 -180°; hydrogen bond N4-H···O9 2.07 Å; hydrogen bond O9-H···O11 1.89 Å, 0.096
5: C1-C2-N4-C5 -180°; C2-N4-C5-C6 164°; C7-C8-O9-H32 152°; C7-C8-C10-O11 -64°; C8-C10-N12-C13 -172°; N4 on C5 equatorial; O9 on C8 axial; C10 on C8 equatorial; hydrogen bond N12-H···O9 2.10 Å, 0.252

**CC(=O)N[C@H]1CC[C@@](O)(C(=O)N[C@H]2CCSC[C@H](Br)C2)SC1**

1: C1-C2-N4-C5 11°; C2-N4-C5-C6 84°; C7-C8-O9-H32 135°; C7-C8-C10-O11 -124°; C8-C10-N12-C13 174°; N4 on C5 axial; O9 on C8 axial; C10 on C8 equatorial; hydrogen bond O9-H···O11 1.93 Å, 0.000
2: C1-C2-N4-C5 180°; C2-N4-C5-C6 80°; C7-C8-O9-H32 135°; C7-C8-C10-O11 -123°; C8-C10-N12-C13 171°; N4 on C5 axial; O9 on C8 axial; C10 on C8 equatorial; hydrogen bond O9-H···O11 1.95 Å, 0.038
3: C1-C2-N4-C5 -178°; C2-N4-C5-C6 -60°; C7-C8-O9-H32 126°; C7-C8-C10-O11 -115°; C8-C10-N12-C13 176°; hydrogen bond O9-H···O11 1.92 Å, 0.258
4: C1-C2-N4-C5 177°; C2-N4-C5-C6 163°; C7-C8-O9-H32 -134°; C7-C8-C10-O11 58°; C8-C10-N12-C13 174°; hydrogen bond N12-H···O9 2.08 Å, 0.329
5: C1-C2-N4-C5 179°; C2-N4-C5-C6 -65°; C7-C8-O9-H32 112°; C7-C8-C10-O11 -105°; C8-C10-N12-C13 180°; hydrogen bond O9-H···O11 1.91 Å, 0.340

**CC(=O)N[C@H]1CC[C@@H](OC(=O)[C@@H]2CCCNC2)CCN1**

1: C1-C2-N4-C5 -179°; C2-N4-C5-C6 172°; C7-C8-O9-C10 -73°; C8-O9-C10-O11 1°; O9-C10-C12-C13 -141°; C10 on C12 equatorial, 0.000
2: C1-C2-N4-C5 179°; C2-N4-C5-C6 87°; C7-C8-O9-C10 -157°; C8-O9-C10-O11 -1°; O9-C10-C12-C13 -157°; C10 on C12 equatorial, 0.104
3: C1-C2-N4-C5 -179°; C2-N4-C5-C6 82°; C7-C8-O9-C10 -73°; C8-O9-C10-O11 -1°; O9-C10-C12-C13 52°; C10 on C12 equatorial, 0.157
4: C1-C2-N4-C5 -10°; C2-N4-C5-C6 155°; C7-C8-O9-C10 -73°; C8-O9-C10-O11 -2°; O9-C10-C12-C13 -80°; C10 on C12 equatorial, 0.174
5: C1-C2-N4-C5 -179°; C2-N4-C5-C6 79°; C7-C8-O9-C10 -83°; C8-O9-C10-O11 -1°; O9-C10-C12-C13 47°, 0.217

**CC(=O)N[C@H]1CC[C@H](P(C)C)SC[C@H]1N(CCO)C(=O)O**

1: C1-C2-N4-C5 -180°; C2-N4-C5-C6 74°; C7-C8-P9-C10 41°; C13-C14-N15-C16 -114°; C14-N15-C16-C17 -88°; hydrogen bond N4-H···O18 2.07 Å; hydrogen bond O18-H···O20 2.08 Å, 0.000
2: C1-C2-N4-C5 167°; C2-N4-C5-C6 124°; C7-C8-P9-C10 77°; C13-C14-N15-C16 -140°; C14-N15-C16-C17 95°; hydrogen bond N4-H···O20 2.27 Å, 0.038
3: C1-C2-N4-C5 178°; C2-N4-C5-C6 74°; C7-C8-P9-C10 162°; C13-C14-N15-C16 62°; C14-N15-C16-C17 -108°; hydrogen bond O18-H···O20 1.91 Å, 0.103
4: C1-C2-N4-C5 177°; C2-N4-C5-C6 73°; C7-C8-P9-C10 -80°; C13-C14-N15-C16 -104°; C14-N15-C16-C17 -120°; hydrogen bond N4-H···O18 2.11 Å, 0.115
5: C1-C2-N4-C5 175°; C2-N4-C5-C6 96°; C7-C8-P9-C10 -175°; C13-C14-N15-C16 -132°; C14-N15-C16-C17 85°; hydrogen bond O18-H···O20 2.13 Å, 0.136

**CC(=O)N[C@H]1CC[C@@H](P(C)C)SC[C@@H]1N(CCO)C(=O)O**

1: C1-C2-N4-C5 172°; C2-N4-C5-C6 138°; C7-C8-P9-C10 -160°; C13-C14-N15-C16 -52°; C14-N15-C16-C17 99°, 0.000
2: C1-C2-N4-C5 172°; C2-N4-C5-C6 119°; C7-C8-P9-C10 -64°; C13-C14-N15-C16 -45°; C14-N15-C16-C17 -106°; hydrogen bond O18-H···O3 1.81 Å, 0.006
3: C1-C2-N4-C5 -175°; C2-N4-C5-C6 73°; C7-C8-P9-C10 171°; C13-C14-N15-C16 -47°; C14-N15-C16-C17 -80°; hydrogen bond N4-H···O20 2.10 Å, 0.030
4: C1-C2-N4-C5 172°; C2-N4-C5-C6 95°; C7-C8-P9-C10 -62°; C13-C14-N15-C16 -54°; C14-N15-C16-C17 -90°; hydrogen bond N4-H···O20 2.23 Å, 0.033
5: C1-C2-N4-C5 170°; C2-N4-C5-C6 79°; C7-C8-P9-C10 -62°; C13-C14-N15-C16 -74°; C14-N15-C16-C17 -98°; hydrogen bond O18-H···O20 2.04 Å, 0.049